Enthalpies of isomers (computed, isolated molecules, 298.15 K, from a machine-learned potential, ±2 kJ/mol)

C11H14N2OS

isomer: relative enthalpy (kJ/mol)
- S=C(NOc1ccccc1)NC1CCC1: 147
- C[S@@](=O)C[C@](N)(C#N)Cc1ccccc1: 15
- Cc1ccc(C[C@@](N)(C#N)[S@](C)=O)cc1: 9
- COc1ccc([C@@](N)(C#N)CSC)cc1: 0
- C=C[C@@H](N/C=C\NC(C)=O)c1cccs1: 26

C5H9NO2S

- COC[C@@](O)(C#N)SC: 127
- NC(=O)CC(=S)CCO: 12
- NCC(=S)CCC(=O)O: 11
- C[S@@](=O)[C@H](O)CCC#N: 103
- CC[C@@](O)(C#N)[S@](C)=O: 114
- CC(=O)NC(=S)CCO: 0
- COC[C@@](O)(C#N)CS: 109
- C#CC[C@@H](N)S(C)(=O)=O: 208